Calculated heats of reaction (isolated molecules, 298.15 K, ±0.6 kcal/mol)

reaction: heat of reaction (kcal/mol) | ΔG (kcal/mol)
CCc1cocc1C + O[N+](=O)[O-] (nitric acid) → CCc1coc([N+](=O)[O-])c1C + O (water): -27.4 | -25.9
CCc1cocc1C + ClCl (chlorine) → Cc1cocc1C(C)Cl + Cl (hydrogen chloride): -30.7 | -29.8
CCc1cocc1C + ClCl (chlorine) → CCc1cocc1CCl + Cl (hydrogen chloride): -27.3 | -26.5
CCc1cocc1C + ClCl (chlorine) → CCc1coc(Cl)c1C + Cl (hydrogen chloride): -27.8 | -27.4
CCc1cocc1C + O[N+](=O)[O-] (nitric acid) → CCc1c(C)coc1[N+](=O)[O-] + O (water): -27.7 | -26.1
CCc1cocc1C + ClCl (chlorine) → CCc1c(C)coc1Cl + Cl (hydrogen chloride): -27.9 | -27.5
CCc1cocc1C + C (methane) → CC (ethane) + Cc1cocc1C: 2.2 | 1.8